Bonds broken and formed (calculated, isolated molecules, 298.15 K, bond dissociation enthalpies in kJ/mol, ±1.7 kJ/mol):

CO[SiH2]S + N → NS + CO[SiH3]; broken S-Si in CO[SiH2]S 393.0, N-H in N 448.6; formed S-N in NS 278.6, Si-H in CO[SiH3] 387.9; ΔH 841.6 - 666.5 = 175.1 kJ/mol